**Calculated enthalpies of isomers (gas phase, 298.15 K)**

C7H8F3NO3 (±0.2 kcal/mol):

isomer: ΔH relative to the lowest isomer listed (kcal/mol)
CC(=O)NCC(=O)/C=C(\O)C(F)(F)F: 0.0
CC(=O)NCC(=O)/C=C(/O)C(F)(F)F: 11.9

C13H14 (±0.6 kcal/mol):

C=C(C)/C=C/C=C/c1ccccc1: 0.0
C=C/C=C/C=C/c1ccc(C)cc1: 0.5
C=CC/C=C/C=C/c1ccccc1: 8.0
C=C(C)C1=C[C@@H](c2ccccc2)C1: 12.9
C=Cc1cccc(/C=C/C2CC2)c1: 16.4
C#CCC/C=C/c1ccc(C)cc1: 22.0
C#CC[C@@H](CC=C)c1ccccc1: 27.1
C=C(C)[C@@H]1C=C1Cc1ccccc1: 39.7

C9H19NO (±0.5 kcal/mol):

CCCC(=O)NCC(C)(C)C: 0.0
CC(=O)NCCCCC(C)C: 4.2
CCC(=O)N(C)CC(C)(C)C: 8.3
CC(=O)[C@@H](CN)CC(C)(C)C: 15.3
NCCC1(CO)CCCCC1: 20.8
CC(C)(C)C[C@@H](CN)CC=O: 23.2
CC(C)CN[C@@H]1CCCCO1: 24.1
CN(C)[C@@H]1CCCC[C@@H]1CO: 28.4
CN(C)[C@@H]1CCC[C@@H](CO)C1: 29.1
CC(C)(C)C[C@@](N)(O)C1CC1: 33.3
CO[C@@H]1CCCC[C@H]1N(C)C: 38.0
COCC[C@@H](CN)C1CCC1: 52.2

C7H11BO3S (±0.2 kcal/mol):

C[S@@](=O)[C@H]1C=C[C@@H](B(O)O)C=C1: 0.0
C[S@@](=O)[C@H]1C=C[C@H](B(O)O)C=C1: 6.6

C9H10FN (±0.2 kcal/mol):

FC[C@@H]1N[C@H]1c1ccccc1: 0.0
FC[C@@H]1N[C@@H]1c1ccccc1: 1.3

C10H21N (±0.2 kcal/mol):

CC/C=C/N(C)CC(C)(C)C: 0.0
CC/C=C\N(C)CC(C)(C)C: 3.2

C12H16N2O3S2 (±0.8 kcal/mol):

O=CC[C@@H]1CCSC[C@@H]1NS(=O)(=O)c1ccccn1: 0.0
O=S(=O)(N[C@@H]1C[C@H]2SCOC[C@H]2N1)c1ccccc1: 5.9
O=S(=O)(N[C@@H]1NC[C@H]2CC[C@H]2S1)c1ccccc1O: 11.7
CCOc1sc(S(N)(=O)=O)c2c(N(C)C)cccc12: 16.1
CS(=O)(=O)[C@@H]1SCC[C@H]1/N=N/Cc1cccc(O)c1: 21.7

C5H10N2O2 (±0.19 kcal/mol):

CC(=O)NC/N=C/CO: 0.0
CC(=O)NC/N=C\CO: 6.8